Conformers, calculated (gas phase, atoms numbered as in the SMILES, hydrogens last, ±0.4 kJ/mol)

**C(=C/C=C\c1ccncc1)/C=C\c1ccccc1**

conformer	shape	relative energy (kJ/mol)
1	C1-C2-C3-C4 172°; C3-C4-C5-C6 144°; C2-C1-C11-C12 170°; C11-C12-C13-C14 144°	0.00
2	C1-C2-C3-C4 -172°; C3-C4-C5-C6 -144°; C2-C1-C11-C12 174°; C11-C12-C13-C14 141°	0.73
3	C1-C2-C3-C4 -176°; C3-C4-C5-C6 41°; C2-C1-C11-C12 174°; C11-C12-C13-C14 141°	0.79
4	C1-C2-C3-C4 -45°; C3-C4-C5-C6 142°; C2-C1-C11-C12 162°; C11-C12-C13-C14 146°	8.74

**CCc1c[nH]cc1N(C)[C@@H]1CC[C@@]2(CO)SC[C@@H]2[C@@H]1SC**

conformer	shape	relative energy (kJ/mol)
1	C1-C2-C3-C4 -19°; C6-C7-N8-C9 20°; C7-N8-C10-C11 179°; C12-C13-C14-O15 70°; C13-C14-O15-H40 64°; N8 on C10 equatorial; C14 on C13 axial; S16 on C13 equatorial; C17 on C18 equatorial; S20 on C19 axial	0.00
2	C1-C2-C3-C4 -115°; C6-C7-N8-C9 -133°; C7-N8-C10-C11 -7°; C12-C13-C14-O15 72°; C13-C14-O15-H40 64°; N8 on C10 equatorial; C14 on C13 axial; S16 on C13 equatorial; C17 on C18 equatorial; S20 on C19 axial	1.40
3	C1-C2-C3-C4 -118°; C6-C7-N8-C9 12°; C7-N8-C10-C11 176°; C12-C13-C14-O15 -171°; C13-C14-O15-H40 81°; N8 on C10 equatorial; C14 on C13 axial; S16 on C13 equatorial; C17 on C18 equatorial; S20 on C19 axial	4.10
4	C1-C2-C3-C4 51°; C6-C7-N8-C9 43°; C7-N8-C10-C11 -28°; C12-C13-C14-O15 -38°; C13-C14-O15-H40 -77°; N8 on C10 equatorial; C14 on C13 axial; S16 on C13 equatorial; C17 on C18 equatorial; S20 on C19 axial	7.08
5	C1-C2-C3-C4 82°; C6-C7-N8-C9 -121°; C7-N8-C10-C11 -13°; C12-C13-C14-O15 179°; C13-C14-O15-H40 -57°; N8 on C10 equatorial; C14 on C13 axial; S16 on C13 equatorial; C17 on C18 equatorial; S20 on C19 axial	13.00

**CCc1c[nH]cc1N(C)[C@@H]1CC[C@]2(CO)SC[C@@H]2[C@H]1SC**

conformer	shape	relative energy (kJ/mol)
1	C1-C2-C3-C4 -5°; C6-C7-N8-C9 107°; C7-N8-C10-C11 173°; C12-C13-C14-O15 179°; C13-C14-O15-H40 50°	0.00
2	C1-C2-C3-C4 22°; C6-C7-N8-C9 -14°; C7-N8-C10-C11 -73°; C12-C13-C14-O15 -68°; C13-C14-O15-H40 -62°	3.13
3	C1-C2-C3-C4 -111°; C6-C7-N8-C9 58°; C7-N8-C10-C11 66°; C12-C13-C14-O15 -64°; C13-C14-O15-H40 -70°	9.73
4	C1-C2-C3-C4 55°; C6-C7-N8-C9 54°; C7-N8-C10-C11 66°; C12-C13-C14-O15 -64°; C13-C14-O15-H40 -68°	10.87
5	C1-C2-C3-C4 59°; C6-C7-N8-C9 54°; C7-N8-C10-C11 65°; C12-C13-C14-O15 -64°; C13-C14-O15-H40 -69°	11.31